Calculated positions (Å), relaxed positions (Å), forces (kJ/mol/Å, ±0.9) and work on the way back, half of force times distance (kJ/mol), distorted molecules. Atoms in the order of the SMILES, hydrogens last

## CC(=O)O/C=C\CS(C)(=O)=O

atom x y z x0 y0 z0 Fx Fy Fz work
C1 1.395 -1.100 2.949 1.300 -1.075 2.921 -375.4 61.4 -149.3 20.7
C2 -0.063 -0.191 2.593 0.046 -0.339 2.577 318.1 -490.5 194.6 52.1
O3 -1.019 -0.219 3.317 -0.918 -0.204 3.275 27.3 119.4 -74.8 3.8
O4 0.062 0.064 1.308 0.140 0.185 1.315 -0.5 53.6 -4.6 3.2
C5 -0.920 0.836 0.799 -0.936 0.921 0.863 -374.7 -173.5 882.7 23.9
C6 -0.768 1.341 -0.288 -0.896 1.478 -0.344 -615.3 713.1 -818.4 111.1
C7 0.197 1.329 -1.271 0.258 1.359 -1.278 382.5 -4.3 -130.3 12.1
S8 -0.093 0.267 -2.658 -0.094 0.285 -2.661 183.3 169.4 -324.8 1.9
C9 -0.316 -1.305 -2.121 -0.363 -1.291 -1.911 112.8 156.3 1096.5 113.6
O10 -1.288 0.668 -3.330 -1.328 0.716 -3.250 -45.7 18.2 25.9 2.4
O11 1.149 0.300 -3.424 1.096 0.205 -3.457 -101.1 -6.9 85.8 1.6
H12 1.514 -1.903 2.129 1.490 -1.848 2.179 -19.3 143.4 131.5 7.5
H13 1.035 -1.502 3.886 1.198 -1.516 3.906 93.2 -18.8 30.0 8.0
H14 2.145 -0.343 2.933 2.141 -0.386 2.903 83.3 -1.4 37.0 -0.7
H15 -1.820 1.121 1.532 -1.764 0.996 1.548 209.3 -108.8 -169.7 11.3
H16 -1.746 2.047 -0.717 -1.766 2.027 -0.673 242.3 -197.5 160.2 3.1
H17 1.084 0.934 -0.793 1.152 0.973 -0.795 74.9 -18.9 -36.0 2.2
H18 0.487 2.351 -1.673 0.495 2.306 -1.762 -59.6 -131.2 11.4 2.2
H19 0.603 -1.712 -1.447 0.542 -1.599 -1.394 -151.0 128.1 -173.6 7.2
H20 -0.498 -2.025 -2.717 -0.583 -1.970 -2.731 -162.2 -420.5 -470.3 -1.4
H21 -1.150 -1.300 -1.144 -1.209 -1.225 -1.232 177.8 9.3 -303.8 8.5

Sum of the work: 394.3 kJ/mol. Energy above the relaxed shape: 423.2 kJ/mol

## C1CC(COCOCC2CC2)C1

atom x y z x0 y0 z0 Fx Fy Fz work
C1 -3.459 -1.630 0.154 -3.456 -1.470 0.297 360.8 1283.2 1224.0 190.7
C2 -2.325 -0.465 -0.258 -2.280 -0.539 -0.072 31.0 -377.3 421.4 53.8
C3 -1.645 -0.724 1.383 -1.710 -0.772 1.345 -769.6 -51.8 -254.2 31.1
C4 -0.314 -1.008 1.417 -0.225 -0.935 1.493 697.5 115.9 325.4 47.6
O5 0.506 0.238 1.292 0.391 0.318 1.227 -1116.6 115.1 -151.7 73.7
C6 1.704 0.239 1.214 1.787 0.247 1.232 1084.7 222.9 41.1 46.3
O7 2.396 -0.420 0.212 2.305 -0.525 0.184 -87.1 -70.9 -371.2 12.9
C8 1.961 0.064 -1.204 1.949 -0.057 -1.114 -294.7 -762.1 262.8 59.7
C9 2.431 1.327 -1.429 2.466 1.313 -1.436 -363.8 140.3 -164.8 -6.8
C10 1.823 2.004 -2.578 1.790 2.062 -2.550 -202.7 19.3 132.4 5.8
C11 1.503 2.409 -1.106 1.615 2.515 -1.129 1001.2 552.3 -288.3 88.7
C12 -2.502 -2.092 1.470 -2.583 -2.044 1.435 -1106.0 1937.3 541.9 81.8
H13 -4.379 -0.916 0.651 -4.299 -0.905 0.692 206.0 -222.6 -144.9 4.0
H14 -3.768 -2.189 -0.452 -3.817 -2.161 -0.461 -412.1 -811.9 -854.1 2.6
H15 -1.647 -1.060 -0.869 -1.633 -0.996 -0.823 29.8 112.5 -55.9 2.5
H16 -2.524 0.582 -0.327 -2.504 0.482 -0.368 -30.7 18.6 -97.0 0.8
H17 -2.176 -0.046 2.096 -2.073 -0.006 2.031 122.6 -10.7 -61.2 8.1
H18 0.088 -1.693 0.681 0.140 -1.688 0.789 -21.3 -39.3 10.5 -0.1
H19 0.053 -1.182 2.502 0.037 -1.263 2.507 -73.5 -115.9 -141.0 4.9
H20 2.225 1.301 1.165 2.133 1.278 1.176 -173.2 -109.6 50.3 9.5
H21 2.162 -0.229 2.034 2.151 -0.235 2.143 98.1 -79.4 191.8 10.2
H22 0.782 -0.027 -1.205 0.860 -0.065 -1.229 206.9 31.0 -16.5 7.7
H23 2.333 -0.865 -1.785 2.371 -0.795 -1.795 -30.7 190.0 39.0 5.9
H24 3.386 1.315 -1.371 3.538 1.434 -1.349 604.5 103.4 83.9 53.0
H25 0.955 1.515 -2.961 0.950 1.584 -3.031 -14.4 -30.9 -68.2 1.4
H26 2.325 2.652 -3.222 2.408 2.660 -3.202 80.2 79.7 -61.3 3.0
H27 2.172 3.422 -0.782 2.112 3.423 -0.824 -252.1 -261.9 -61.9 8.7
H28 0.644 2.224 -0.786 0.661 2.329 -0.656 -667.9 -127.6 290.9 6.5
H29 -3.002 -2.352 2.343 -3.060 -2.269 2.387 -74.8 -10.8 144.1 4.9
H30 -2.140 -2.705 1.114 -2.024 -2.919 1.100 1167.8 -1839.0 -967.1 271.3

Sum of the work: 1090.2 kJ/mol. Energy above the relaxed shape: 984.5 kJ/mol

## C[S@@](=O)[C@@H](C=O)CC(=O)O

atom x y z x0 y0 z0 Fx Fy Fz work
C1 -1.870 -0.719 1.394 -1.884 -0.697 1.382 -106.4 84.0 -67.4 2.1
S2 -2.044 0.159 -0.232 -2.026 0.125 -0.211 -28.7 97.4 110.9 -0.7
O3 -2.774 1.452 0.040 -2.755 1.390 0.027 50.3 -133.0 -23.7 4.8
C4 -0.270 0.657 -0.444 -0.263 0.577 -0.438 27.6 -427.6 -142.4 16.8
C5 0.172 1.428 0.635 0.180 1.469 0.696 105.6 496.5 440.8 24.0
O6 0.992 1.112 1.513 0.977 1.109 1.529 -134.0 -14.8 -179.9 -0.4
C7 0.643 -0.647 -0.603 0.608 -0.647 -0.608 -195.8 149.8 -204.2 3.9
C8 1.976 -0.263 -1.257 1.922 -0.285 -1.251 -286.2 -46.0 103.7 8.5
O9 2.196 0.777 -1.758 2.204 0.796 -1.695 49.3 225.4 -96.6 -0.7
O10 2.780 -1.264 -1.262 2.755 -1.339 -1.283 -319.8 -353.7 320.0 13.9
H11 -2.907 -0.948 1.684 -2.901 -0.965 1.657 43.8 -12.1 -18.2 0.5
H12 -1.260 -1.592 1.281 -1.281 -1.596 1.282 18.0 -44.3 -4.1 -0.1
H13 -1.468 -0.020 2.107 -1.463 -0.020 2.120 26.8 19.2 22.8 0.2
H14 -0.343 1.140 -1.378 -0.293 1.169 -1.355 15.5 101.2 -87.8 0.8
H15 -0.317 2.547 0.776 -0.296 2.458 0.741 83.8 -251.0 -58.7 13.1
H16 0.759 -1.036 0.361 0.827 -1.111 0.353 45.6 -89.2 111.1 4.5
H17 0.065 -1.355 -1.287 0.122 -1.398 -1.236 97.8 59.6 86.4 3.7
H18 3.498 -1.076 -1.723 3.567 -1.035 -1.708 506.9 138.5 -312.8 18.0

Sum of the work: 112.8 kJ/mol. Energy above the relaxed shape: 114.3 kJ/mol